Conformers, calculated (isolated molecules, atoms numbered as in the SMILES, hydrogens last, ±0.4 kJ/mol)

**CC(C)[C@]12CCCC[C@@H]1CCCC2**

{"conformer": "1", "shape": "C1-C2-C4-C5 85°; C2 on C4 axial; C13 on C4 equatorial; C10 on C9 equatorial; C2 on C4 axial; C5 on C4 equatorial; C8 on C9 equatorial", "delta_e_kj_per_mol": 0.00}
{"conformer": "2", "shape": "C1-C2-C4-C5 -55°", "delta_e_kj_per_mol": 14.54}
{"conformer": "3", "shape": "C1-C2-C4-C5 -43°", "delta_e_kj_per_mol": 22.22}
{"conformer": "4", "shape": "C1-C2-C4-C5 40°", "delta_e_kj_per_mol": 32.66}

**CC(C)[C@]12CCCC[C@H]1CCCC2**

{"conformer": "1", "shape": "C1-C2-C4-C5 -69°; C2 on C4 axial; C13 on C4 equatorial; C10 on C9 axial; C2 on C4 equatorial; C5 on C4 axial; C8 on C9 equatorial", "delta_e_kj_per_mol": 0.00}
{"conformer": "2", "shape": "C1-C2-C4-C5 81°; C2 on C4 equatorial; C13 on C4 axial; C10 on C9 equatorial; C2 on C4 axial; C5 on C4 equatorial; C8 on C9 axial", "delta_e_kj_per_mol": 18.29}
{"conformer": "3", "shape": "C1-C2-C4-C5 -73°", "delta_e_kj_per_mol": 19.03}
{"conformer": "4", "shape": "C1-C2-C4-C5 -70°", "delta_e_kj_per_mol": 26.33}
{"conformer": "5", "shape": "C1-C2-C4-C5 157°", "delta_e_kj_per_mol": 30.48}

**CC(C)[C@@]12CCCC[C@H]1S[C@@H](CO)Nc1nncnc12**

{"conformer": "1", "shape": "C1-C2-C4-C5 52°; S10-C11-C12-O13 175°; C11-C12-O13-H40 72°; C2 on C4 axial; C20 on C4 equatorial; S10 on C9 equatorial; hydrogen bond N14-H···O13 2.23 Å", "delta_e_kj_per_mol": 0.00}
{"conformer": "2", "shape": "C1-C2-C4-C5 53°; S10-C11-C12-O13 180°; C11-C12-O13-H40 -172°; C2 on C4 axial; C20 on C4 equatorial; S10 on C9 equatorial; hydrogen bond N14-H···O13 2.20 Å", "delta_e_kj_per_mol": 1.47}
{"conformer": "3", "shape": "C1-C2-C4-C5 51°; S10-C11-C12-O13 -65°; C11-C12-O13-H40 53°; C2 on C4 axial; C20 on C4 equatorial; S10 on C9 equatorial", "delta_e_kj_per_mol": 2.96}
{"conformer": "4", "shape": "C1-C2-C4-C5 50°; S10-C11-C12-O13 73°; C11-C12-O13-H40 -53°; C2 on C4 axial; C20 on C4 equatorial; S10 on C9 equatorial", "delta_e_kj_per_mol": 5.39}
{"conformer": "5", "shape": "C1-C2-C4-C5 160°; S10-C11-C12-O13 64°; C11-C12-O13-H40 -59°; C2 on C4 axial; C20 on C4 equatorial; S10 on C9 equatorial", "delta_e_kj_per_mol": 8.11}

**CC(C)[C@@]12CCCC[C@H]1S[C@H](CO)Nc1nncnc12**

{"conformer": "1", "shape": "C1-C2-C4-C5 155°; S10-C11-C12-O13 -70°; C11-C12-O13-H40 53°; C2 on C4 axial; C20 on C4 equatorial; S10 on C9 equatorial", "delta_e_kj_per_mol": 0.00}
{"conformer": "2", "shape": "C1-C2-C4-C5 60°; S10-C11-C12-O13 -71°; C11-C12-O13-H40 53°", "delta_e_kj_per_mol": 6.70}
{"conformer": "3", "shape": "C1-C2-C4-C5 60°; S10-C11-C12-O13 180°; C11-C12-O13-H40 -70°", "delta_e_kj_per_mol": 10.42}
{"conformer": "4", "shape": "C1-C2-C4-C5 39°; S10-C11-C12-O13 53°; C11-C12-O13-H40 -42°; C2 on C4 axial; C20 on C4 equatorial; S10 on C9 equatorial", "delta_e_kj_per_mol": 11.05}
{"conformer": "5", "shape": "C1-C2-C4-C5 -64°; S10-C11-C12-O13 175°; C11-C12-O13-H40 174°", "delta_e_kj_per_mol": 11.22}